Enthalpies of isomers of C6H10FNO2, computed (gas phase, 298.15 K, ±0.8 kJ/mol)

isomer: ΔH relative to the lowest isomer listed (kJ/mol)
CO/C(CC(C)=O)=N/CF: 0.0
CO/C(CC(C)=O)=N\CF: 19.8